**Conformers of CO[C@@]1([P@](C[Si](C)(C)C)C(B(O)O)B(O)O)CC[C@@]1(O)CCO (computed, isolated molecules, atoms numbered as in the SMILES, hydrogens last, from a machine-learned potential, ±0.1 kcal/mol)**

conformer	shape	ΔE (kcal/mol)
1	C1-O2-C3-P4 -135°; O2-C3-P4-C5 173°; C3-P4-C5-Si6 179°; P4-C5-Si6-C7 -177°; C3-P4-C10-B11 88°; hydrogen bond O13-H···O16 1.87 Å; hydrogen bond O23-H···O2 1.85 Å	0.00
2	C1-O2-C3-P4 -124°; O2-C3-P4-C5 51°; C3-P4-C5-Si6 88°; P4-C5-Si6-C7 27°; C3-P4-C10-B11 141°	2.58
3	C1-O2-C3-P4 -72°; O2-C3-P4-C5 -64°; C3-P4-C5-Si6 135°; P4-C5-Si6-C7 -173°; C3-P4-C10-B11 165°	2.58
4	C1-O2-C3-P4 -92°; O2-C3-P4-C5 63°; C3-P4-C5-Si6 78°; P4-C5-Si6-C7 -94°; C3-P4-C10-B11 52°	5.23